A molecule relaxed and distorted: calculated positions (bohr); atoms in the order of the SMILES, hydrogens last

## CSC(=O)C(=O)c1ccc(C#N)cc1

0.0423 hartree higher:
atom x y z
C1 6.852 5.222 -1.899
S2 3.498 5.564 -2.323
C3 2.838 2.298 -1.330
O4 4.144 0.862 -0.799
C5 -0.216 2.093 -1.522
O6 -1.450 3.624 -2.696
C7 -1.396 -0.129 -0.268
C8 -3.870 -0.727 -0.984
C9 -5.125 -2.724 0.137
C10 -3.909 -4.130 2.015
C11 -5.204 -6.201 3.192
N12 -6.249 -7.875 4.139
C13 -1.452 -3.533 2.755
C14 -0.190 -1.542 1.605
H15 7.683 7.043 -2.361
H16 7.575 3.774 -3.160
H17 7.277 4.721 0.045
H18 -4.776 0.402 -2.424
H19 -7.028 -3.207 -0.417
H20 -0.540 -4.631 4.214
H21 1.720 -1.098 2.157

Relaxed:
atom x y z
C1 6.852 5.222 -1.899
S2 3.498 5.564 -2.323
C3 2.659 2.492 -1.402
O4 4.144 0.862 -0.799
C5 -0.216 2.093 -1.522
O6 -1.450 3.624 -2.696
C7 -1.396 -0.129 -0.268
C8 -3.870 -0.727 -0.984
C9 -5.125 -2.724 0.137
C10 -3.909 -4.130 2.015
C11 -5.204 -6.201 3.192
N12 -6.249 -7.875 4.139
C13 -1.452 -3.533 2.755
C14 -0.190 -1.542 1.605
H15 7.683 7.043 -2.361
H16 7.575 3.774 -3.160
H17 7.277 4.721 0.045
H18 -4.776 0.402 -2.424
H19 -7.028 -3.207 -0.417
H20 -0.540 -4.631 4.214
H21 1.720 -1.098 2.157